Electron affinities of radicals (computed, gas phase, 298.15 K, machine-learned potential, ±1.9 kJ/mol)

| radical | anion | electron affinity (kJ/mol) |
| --- | --- | --- |
| CC#C[C](C#N)CC | CC#C[C-](C#N)CC | 159.3 |